## Computed conformers (gas phase, atoms numbered as in the SMILES, hydrogens last, from a machine-learned potential, ±0.4 kJ/mol)

### C=C(C)/C=C/C(=C)c1ccc(C#N)cc1

{"conformer": "1", "shape": "C1-C2-C4-C5 -180°; C4-C5-C6-C7 180°; C5-C6-C8-C9 90°", "relative_energy_kj_per_mol": 0.00}
{"conformer": "2", "shape": "C1-C2-C4-C5 180°; C4-C5-C6-C7 -38°; C5-C6-C8-C9 147°", "relative_energy_kj_per_mol": 3.46}
{"conformer": "3", "shape": "C1-C2-C4-C5 -179°; C4-C5-C6-C7 30°; C5-C6-C8-C9 -45°", "relative_energy_kj_per_mol": 8.87}
{"conformer": "4", "shape": "C1-C2-C4-C5 33°; C4-C5-C6-C7 -171°; C5-C6-C8-C9 54°", "relative_energy_kj_per_mol": 10.06}
{"conformer": "5", "shape": "C1-C2-C4-C5 35°; C4-C5-C6-C7 39°; C5-C6-C8-C9 31°", "relative_energy_kj_per_mol": 15.85}

### C=C(C)/C=C\C(=C)c1ccc(C#N)cc1

{"conformer": "1", "shape": "C1-C2-C4-C5 49°; C4-C5-C6-C7 -151°; C5-C6-C8-C9 41°", "relative_energy_kj_per_mol": 0.00}
{"conformer": "2", "shape": "C1-C2-C4-C5 -172°; C4-C5-C6-C7 61°; C5-C6-C8-C9 31°", "relative_energy_kj_per_mol": 1.93}
{"conformer": "3", "shape": "C1-C2-C4-C5 -178°; C4-C5-C6-C7 97°; C5-C6-C8-C9 162°", "relative_energy_kj_per_mol": 5.63}
{"conformer": "4", "shape": "C1-C2-C4-C5 175°; C4-C5-C6-C7 -84°; C5-C6-C8-C9 16°", "relative_energy_kj_per_mol": 5.89}

### O=C(CS[C@@]12CCCCN[C@@H]1CCNC2)Oc1ccoc1

{"conformer": "1", "shape": "O1-C2-C3-S4 31°; C2-C3-S4-C5 79°; C3-S4-C5-C6 66°; O1-C2-O16-C17 0°; C2-O16-C17-C18 176°; S4 on C5 axial; C6 on C5 equatorial; N10 on C11 axial; hydrogen bond N14-H···O1 2.27 Å", "relative_energy_kj_per_mol": 0.00}
{"conformer": "2", "shape": "O1-C2-C3-S4 -37°; C2-C3-S4-C5 -83°; C3-S4-C5-C6 49°; O1-C2-O16-C17 2°; C2-O16-C17-C18 177°; S4 on C5 axial; C6 on C5 equatorial; N10 on C11 axial", "relative_energy_kj_per_mol": 4.10}
{"conformer": "3", "shape": "O1-C2-C3-S4 22°; C2-C3-S4-C5 85°; C3-S4-C5-C6 68°; O1-C2-O16-C17 0°; C2-O16-C17-C18 46°; S4 on C5 axial; C6 on C5 equatorial; N10 on C11 axial; hydrogen bond N14-H···O1 2.22 Å", "relative_energy_kj_per_mol": 6.64}
{"conformer": "4", "shape": "O1-C2-C3-S4 21°; C2-C3-S4-C5 80°; C3-S4-C5-C6 -60°; O1-C2-O16-C17 -1°; C2-O16-C17-C18 -178°; S4 on C5 axial; C6 on C5 equatorial; N10 on C11 axial", "relative_energy_kj_per_mol": 9.07}
{"conformer": "5", "shape": "O1-C2-C3-S4 -127°; C2-C3-S4-C5 73°; C3-S4-C5-C6 61°; O1-C2-O16-C17 2°; C2-O16-C17-C18 72°; S4 on C5 axial; C6 on C5 equatorial; N10 on C11 axial", "relative_energy_kj_per_mol": 11.11}

### CNc1cccc(SC)c1OC(=O)[C@@H]1CCC[C@@H](N(C)C)[C@H]1C

{"conformer": "1", "shape": "C1-N2-C3-C4 18°; C6-C7-S8-C9 70°; C7-C10-O11-C12 -71°; C10-O11-C12-O13 -2°; O11-C12-C14-C15 49°; C12 on C14 axial; N19 on C18 equatorial; C23 on C22 axial", "relative_energy_kj_per_mol": 0.00}
{"conformer": "2", "shape": "C1-N2-C3-C4 15°; C6-C7-S8-C9 72°; C7-C10-O11-C12 76°; C10-O11-C12-O13 4°; O11-C12-C14-C15 68°; C12 on C14 equatorial; N19 on C18 axial; C23 on C22 equatorial", "relative_energy_kj_per_mol": 0.48}
{"conformer": "3", "shape": "C1-N2-C3-C4 16°; C6-C7-S8-C9 73°; C7-C10-O11-C12 76°; C10-O11-C12-O13 3°; O11-C12-C14-C15 -156°", "relative_energy_kj_per_mol": 2.41}
{"conformer": "4", "shape": "C1-N2-C3-C4 6°; C6-C7-S8-C9 111°; C7-C10-O11-C12 -120°; C10-O11-C12-O13 -8°; O11-C12-C14-C15 48°; C12 on C14 equatorial; N19 on C18 axial; C23 on C22 equatorial; hydrogen bond N2-H···O13 2.05 Å", "relative_energy_kj_per_mol": 2.92}
{"conformer": "5", "shape": "C1-N2-C3-C4 -19°; C6-C7-S8-C9 -111°; C7-C10-O11-C12 85°; C10-O11-C12-O13 5°; O11-C12-C14-C15 -157°", "relative_energy_kj_per_mol": 5.62}